# Calculated geometry (isolated molecules, Å, at the energy minimum)

24
C8H12O4
C 1.0151 -1.5284 2.4949
H 0.9198 -2.2016 1.6451
C -1.3030 -0.4995 1.8860
H -0.9029 1.6308 1.8336
H 1.5223 -2.0085 3.3253
H -1.4442 -1.2794 1.1336
C 0.0997 -0.2727 -0.8680
C 0.8204 1.6972 -3.8934
C -0.7345 0.7342 1.2478
O -0.7222 -1.1365 4.0831
H 0.1712 1.8286 -0.2921
C 0.3601 0.0425 -2.3287
H -0.0493 1.4259 -4.4979
C -0.1230 0.8514 0.0592
H 1.5940 -0.6704 2.1517
H 1.6930 1.1552 -4.2681
H 1.2129 -0.5633 -2.6533
H -0.5186 -0.2957 -2.8927
O 0.0581 -1.4443 -0.5349
C -0.3384 -1.0689 2.9346
H 0.9970 2.7649 -3.9743
O -2.5188 -0.1701 2.5023
O 0.5952 1.4109 -2.5295
H -2.4037 -0.4024 3.4359
SMILES: COCC(=O)/C=C\[C@H](O)C(C)=O